Calculated electron affinities of radicals (gas phase, 298.15 K, ±0.02 eV)

radical: anion | electron affinity (eV)
[CH2]C(=O)NCSSCN: [CH2-]C(=O)NCSSCN | 2.149
CCCSS[CH]C(=O)O: CCCSS[CH-]C(=O)O | 2.438
[CH2]C(=O)CSSCCF: [CH2-]C(=O)CSSCCF | 2.451
C=CCSS[CH]C=O: C=CCSS[CH-]C=O | 2.515
CC(=O)[CH]SSCCF: CC(=O)[CH-]SSCCF | 2.550
CC(=O)[N]CSSCN: CC(=O)[N-]CSSCN | 3.283
CCCSSCC([O])=O: CCCSSCC(=O)[O-] | 3.841